Computed enthalpies of isomers (isolated molecules, 298.15 K)

**C13H18O2 (±0.7 kcal/mol)**

isomer	relative enthalpy (kcal/mol)
Cc1ccc(COCOCC2CC2)cc1	0.0
c1ccc(COCOCC2CCC2)cc1	0.3
c1ccc(CCOCOCC2CC2)cc1	0.6

**C9H14O3S (±0.2 kcal/mol)**

isomer	relative enthalpy (kcal/mol)
C=C[C@H](CC(=O)O)OC/C=C\SC	0.0
C=C[C@H](CC(=O)O)OC/C=C/SC	0.1